Calculated geometry (gas phase, Å, at the energy minimum)

CN(CCl)C(=O)CC=O, C5H8ClNO2

Rotational constants (GHz): 1.680, 1.044, 0.815

17
C5H8ClNO2
C -0.43 0.46 -2.17
N -0.15 0.05 -0.81
C -0.14 -1.34 -0.54
Cl 1.45 -2.13 -0.93
C 0.28 0.98 0.10
O 0.30 2.17 -0.15
C 0.73 0.49 1.46
C -0.39 0.14 2.41
O -1.52 -0.12 2.07
H 0.29 0.00 -2.85
H -0.35 1.54 -2.22
H -1.44 0.15 -2.45
H -0.34 -1.56 0.50
H -0.87 -1.84 -1.17
H 1.39 -0.38 1.39
H 1.31 1.30 1.90
H -0.10 0.11 3.47

CCCC(=O)O[C@H](C)CCc1ccccc1, C14H20O2

Rotational constants (GHz): 0.668, 0.399, 0.302

36
C14H20O2
C 3.38 0.42 -0.13
C 2.67 1.52 -0.91
C 2.07 1.03 -2.23
C 0.96 0.04 -1.98
O 1.08 -1.15 -2.03
O -0.18 0.67 -1.65
C -1.32 -0.18 -1.35
C -1.95 -0.66 -2.64
C -2.27 0.66 -0.52
C -1.66 1.19 0.78
C -1.16 0.09 1.68
C -2.06 -0.77 2.31
C -1.61 -1.81 3.11
C -0.24 -2.02 3.28
C 0.66 -1.16 2.65
C 0.20 -0.12 1.86
H 3.76 0.79 0.81
H 4.21 0.02 -0.71
H 2.70 -0.41 0.08
H 1.88 1.97 -0.30
H 3.38 2.32 -1.13
H 1.66 1.88 -2.78
H 2.83 0.54 -2.83
H -0.95 -1.02 -0.77
H -2.28 0.19 -3.24
H -1.24 -1.25 -3.21
H -2.81 -1.28 -2.41
H -3.14 0.04 -0.30
H -2.62 1.50 -1.13
H -0.84 1.87 0.54
H -2.42 1.78 1.30
H -3.13 -0.62 2.18
H -2.32 -2.47 3.59
H 0.11 -2.83 3.89
H 1.73 -1.31 2.78
H 0.91 0.54 1.38

C=CC[C@H]1C(=O)N[C@H]1CCO, C8H13NO2

Rotational constants (GHz): 2.018, 0.607, 0.495

24
C8H13NO2
C 1.27 3.68 1.14
C 1.20 2.70 0.24
C 0.77 1.30 0.56
C -0.44 0.90 -0.26
C -0.18 0.65 -1.76
O 0.33 1.27 -2.65
N -0.71 -0.61 -1.68
C -0.94 -0.58 -0.23
C -0.13 -1.59 0.56
C -0.69 -2.99 0.45
O -0.68 -3.36 -0.92
H 1.03 3.51 2.18
H 1.57 4.68 0.86
H 1.43 2.89 -0.80
H 0.55 1.22 1.63
H 1.59 0.61 0.35
H -1.26 1.61 -0.11
H -0.68 -1.39 -2.31
H -2.00 -0.67 0.02
H 0.91 -1.59 0.22
H -0.13 -1.30 1.62
H -0.09 -3.68 1.04
H -1.71 -3.00 0.85
H -1.01 -4.26 -0.99